# Conformers, computed (gas phase, atoms numbered as in the SMILES, hydrogens last, machine-learned potential, ±0.1 kcal/mol)

## COC(=O)[C@]12NC[C@H](O)[C@H](F)[C@H]1[C@H](NCC1CCOCC1)[C@@H]2F

conformer: shape | energy above the lowest (kcal/mol)
- 1: C1-O2-C3-O4 1°; O2-C3-C5-N6 -36°; C7-C8-O9-H31 -78°; C12-C13-N14-C15 178°; C13-N14-C15-C16 -104° | 0.00
- 2: C1-O2-C3-O4 2°; O2-C3-C5-N6 157°; C7-C8-O9-H31 -173°; C12-C13-N14-C15 -177°; C13-N14-C15-C16 -179° | 2.59
- 3: C1-O2-C3-O4 -2°; O2-C3-C5-N6 155°; C7-C8-O9-H31 -75°; C12-C13-N14-C15 66°; C13-N14-C15-C16 174° | 2.98
- 4: C1-O2-C3-O4 1°; O2-C3-C5-N6 -36°; C7-C8-O9-H31 -79°; C12-C13-N14-C15 -62°; C13-N14-C15-C16 155° | 4.33
- 5: C1-O2-C3-O4 0°; O2-C3-C5-N6 163°; C7-C8-O9-H31 59°; C12-C13-N14-C15 -178°; C13-N14-C15-C16 -79° | 5.82

## COC(=O)[C@]12NC[C@H](O)[C@H](F)[C@H]1[C@@H](NCC1CCOCC1)[C@@H]2F

- 1: C1-O2-C3-O4 -1°; O2-C3-C5-N6 -25°; C7-C8-O9-H31 -169°; C12-C13-N14-C15 179°; C13-N14-C15-C16 -179° | 0.00
- 2: C1-O2-C3-O4 2°; O2-C3-C5-N6 -28°; C7-C8-O9-H31 -174°; C12-C13-N14-C15 175°; C13-N14-C15-C16 104° | 1.26
- 3: C1-O2-C3-O4 1°; O2-C3-C5-N6 -26°; C7-C8-O9-H31 -177°; C12-C13-N14-C15 -179°; C13-N14-C15-C16 -177° | 1.58
- 4: C1-O2-C3-O4 -3°; O2-C3-C5-N6 165°; C7-C8-O9-H31 72°; C12-C13-N14-C15 -177°; C13-N14-C15-C16 95° | 3.11
- 5: C1-O2-C3-O4 -3°; O2-C3-C5-N6 163°; C7-C8-O9-H31 -175°; C12-C13-N14-C15 -84°; C13-N14-C15-C16 174° | 3.23

## COC(=O)[C@]12NCC[C@H]1CN[C@H]2N

- 1: C1-O2-C3-O4 1°; O2-C3-C5-N6 -173°; N11-C12-N13-H27 -164°; hydrogen bond N6-H···O4 2.15 Å | 0.00
- 2: C1-O2-C3-O4 -1°; O2-C3-C5-N6 173°; N11-C12-N13-H27 -41° | 2.19
- 3: C1-O2-C3-O4 0°; O2-C3-C5-N6 -17°; N11-C12-N13-H27 72° | 2.67
- 4: C1-O2-C3-O4 0°; O2-C3-C5-N6 -173°; N11-C12-N13-H27 -48°; hydrogen bond N6-H···N13 2.12 Å | 4.88

## COC(=O)[C@]12NCC[C@H]1CN[C@@H]2N

- 1: C1-O2-C3-O4 4°; O2-C3-C5-N6 -36°; N11-C12-N13-H27 -68° | 0.00
- 2: C1-O2-C3-O4 0°; O2-C3-C5-N6 -72°; N11-C12-N13-H27 48° | 0.87
- 3: C1-O2-C3-O4 -6°; O2-C3-C5-N6 165°; N11-C12-N13-H27 61° | 1.09
- 4: C1-O2-C3-O4 -6°; O2-C3-C5-N6 160°; N11-C12-N13-H27 67° | 2.06
- 5: C1-O2-C3-O4 0°; O2-C3-C5-N6 -31°; N11-C12-N13-H27 -76° | 2.81

## COC(=O)[C@]12NCC[C@@H]1CN[C@H]2N

- 1: C1-O2-C3-O4 0°; O2-C3-C5-N6 -173°; N11-C12-N13-H27 -1°; hydrogen bond N13-H···N6 2.28 Å | 0.00
- 2: C1-O2-C3-O4 1°; O2-C3-C5-N6 25°; N11-C12-N13-H27 -27° | 0.28
- 3: C1-O2-C3-O4 0°; O2-C3-C5-N6 -172°; N11-C12-N13-H27 171° | 0.37
- 4: C1-O2-C3-O4 2°; O2-C3-C5-N6 -70°; N11-C12-N13-H27 136° | 0.84

## COC(=O)[C@]12NCC[C@@H]1CN[C@@H]2N

- 1: C1-O2-C3-O4 5°; O2-C3-C5-N6 -36°; N11-C12-N13-H27 62° | 0.00
- 2: C1-O2-C3-O4 -4°; O2-C3-C5-N6 158°; N11-C12-N13-H27 64° | 0.00
- 3: C1-O2-C3-O4 -1°; O2-C3-C5-N6 -179°; N11-C12-N13-H27 81° | 0.28
- 4: C1-O2-C3-O4 -1°; O2-C3-C5-N6 5°; N11-C12-N13-H27 163°; hydrogen bond N13-H···O4 2.29 Å | 0.55
- 5: C1-O2-C3-O4 -2°; O2-C3-C5-N6 133°; N11-C12-N13-H27 -60° | 0.92